Computed electron affinities of radicals (gas phase, 298.15 K, ±0.5 kcal/mol)

radical: anion; electron affinity (kcal/mol)
- [O]N1CCC(CO)CC1: [O-]N1CCC(CO)CC1; 16.3
- C=CCO[CH]C=O: C=CCO[CH-]C=O; 36.9
- NC(=O)[CH]N=CCS: NC(=O)[CH-]N=CCS; 44.1
- [O]CC1CCN(O)CC1: [O-]CC1CCN(O)CC1; 46.0
- CCNS(=O)(=O)[CH]Br: CCNS(=O)(=O)[CH-]Br; 56.4
- COC(=O)C=CC[S]: COC(=O)C=CC[S-]; 56.6
- NC(=O)CN=CC[S]: NC(=O)CN=CC[S-]; 65.6
- C=Cc1ccc([O])nn1: C=Cc1ccc([O-])nn1; 70.8
- [NH]C(=O)CN=CCS: [NH-]C(=O)CN=CCS; 72.1
- CC[N]S(=O)(=O)CBr: CC[N-]S(=O)(=O)CBr; 75.4